Proton affinities, calculated (gas phase, 298.15 K, ±0.02 eV):

CN(C)C1CCC(N)CC1

ion formed: atom, proton affinity (eV)
- C[NH+](C)C1CCC(N)CC1: N, 10.469
- CN(C)C1CCC([NH3+])CC1: N, 9.694

CN(C)C1CCC(S)CC1

- C[NH+](C)C1CCC(S)CC1: N, 10.081
- CN(C)C1CCC([SH2+])CC1: S, 8.599